# Geometry and vibrations, calculated (gas phase, Å, at the energy minimum)

## C[C@@H]1[C@@H](S)C[C@@H](C=O)C1([N+](=O)[O-])[N+](=O)[O-], C7H10N2O5S

25
C7H10N2O5S
H 0.176 0.457 -1.506
O 2.337 1.366 -0.467
H -0.921 -2.022 -0.153
C -1.938 0.093 -1.328
H 1.083 0.042 2.155
H -2.648 -0.351 -0.629
H -2.216 1.129 -1.501
C 1.043 -1.428 0.512
C 1.057 0.020 1.068
H 3.223 0.443 1.084
N -1.373 0.414 1.482
S 0.346 -2.365 -2.066
H 0.842 -2.144 1.303
O 0.349 2.695 1.460
H 1.354 -1.561 -2.431
N -0.111 2.167 0.460
O -0.486 2.727 -0.546
C -0.220 0.662 0.529
H 2.008 -1.682 0.073
C 2.303 0.688 0.529
C -0.072 -1.468 -0.554
H -2.008 -0.453 -2.267
C -0.517 -0.017 -0.808
O -2.236 1.262 1.560
O -1.375 -0.672 2.041

Harmonic vibrations (cm^-1): 33, 72, 88, 101, 111, 144, 169, 185, 199, 226, 250, 260, 266, 280, 314, 362, 375, 425, 456, 517, 549, 588, 678, 713, 746, 772, 819, 852, 879, 927, 938, 960, 969, 995, 1022, 1049, 1093, 1107, 1137, 1170, 1201, 1220, 1270, 1279, 1313, 1321, 1343, 1361, 1364, 1379, 1401, 1420, 1422, 1500, 1503, 1514, 1623, 1636, 1780, 2687, 2958, 3045, 3064, 3068, 3080, 3120, 3122, 3141, 3155
Zero-point energy: 4.965 eV
Entropy at 298.15 K (vibrations below 60 cm^-1 counted as 60): 506.1 J/(mol K)
Rotational constants (GHz): 0.773, 0.505, 0.432

## C[C@@H]1[C@@H](S)C[C@H](C=O)C1([N+](=O)[O-])[N+](=O)[O-], C7H10N2O5S

25
C7H10N2O5S
C -0.661 0.667 -1.129
H -2.040 -2.762 0.563
C -0.179 -1.549 -0.227
O 2.162 1.686 0.838
N -0.379 1.988 0.983
H -1.100 -0.477 1.386
O -0.029 0.862 -3.427
H -1.581 1.245 -1.012
O -0.775 1.828 2.121
C 0.037 1.317 -2.317
H 1.912 -0.984 1.590
O 2.087 0.390 -0.906
H -2.042 -1.005 -1.168
H 0.645 -1.837 2.465
N 1.580 1.004 0.021
C 0.093 0.781 0.207
O -0.344 3.043 0.371
C 0.911 -0.885 2.012
C -0.106 -0.553 0.937
H 0.930 -0.121 2.785
H 0.833 -1.750 -0.584
H -0.717 -1.156 -2.316
S -0.811 -3.176 0.229
C -0.977 -0.826 -1.313
H 0.549 2.270 -2.110

Harmonic vibrations (cm^-1): 40, 61, 83, 108, 115, 155, 165, 197, 205, 229, 236, 243, 258, 304, 358, 368, 373, 427, 438, 508, 547, 599, 632, 740, 753, 769, 805, 850, 870, 900, 936, 950, 969, 1006, 1031, 1080, 1098, 1110, 1136, 1175, 1195, 1226, 1258, 1287, 1305, 1318, 1341, 1352, 1362, 1379, 1403, 1415, 1423, 1500, 1503, 1515, 1619, 1632, 1788, 2688, 2978, 3044, 3050, 3052, 3069, 3079, 3126, 3140, 3149
Zero-point energy: 4.961 eV
Entropy at 298.15 K (vibrations below 60 cm^-1 counted as 60): 506.8 J/(mol K)
Rotational constants (GHz): 0.702, 0.501, 0.396

## C[C@@H]1[C@@H](Sc2nn[nH]n2)C[C@@H](P(C)C)[C@@]2([N+](=O)[O-])S[C@@]12C(F)F, C11H16F2N5O2PS2

39
C11H16F2N5O2PS2
N 0.512 1.570 -2.919
H -2.795 0.206 -1.880
H 0.967 1.243 -0.487
H 3.520 0.806 1.990
C -0.175 -0.554 -0.630
H -0.598 -0.265 -1.591
S 2.296 -0.219 -1.809
H 2.312 1.927 1.359
H 1.434 2.037 -5.792
C 1.427 -0.135 3.432
N -1.349 0.103 2.956
H -0.014 -1.632 -0.638
H -4.444 -0.153 -1.340
C 1.149 0.168 -0.446
H -2.043 -3.106 0.086
H 0.763 -0.534 4.193
H 3.480 1.176 0.268
S 0.149 -2.120 2.082
C -1.134 -0.153 0.479
H -3.592 1.238 -0.674
F 1.521 1.208 3.606
C 1.616 0.789 -3.052
H -1.262 0.933 0.460
H -2.105 -2.287 -1.490
P -2.874 -0.833 0.362
C 2.864 1.012 1.151
F 2.663 -0.659 3.629
C -2.612 -2.414 -0.534
N 1.325 1.731 -4.840
H 2.503 -1.054 0.712
H -3.592 -2.856 -0.713
O -1.668 1.269 2.795
C 1.908 -0.149 0.860
N 0.348 2.164 -4.077
N 2.153 0.871 -4.265
C 0.955 -0.473 2.028
O -1.614 -0.581 3.925
C -0.529 -0.491 1.825
C -3.469 0.213 -1.022

Harmonic vibrations (cm^-1): 22, 29, 44, 47, 56, 64, 82, 99, 112, 120, 147, 154, 181, 193, 201, 210, 225, 248, 254, 259, 275, 277, 288, 302, 313, 329, 349, 367, 408, 446, 465, 491, 511, 527, 552, 592, 595, 630, 689, 700, 723, 728, 742, 746, 773, 792, 802, 826, 852, 875, 899, 910, 920, 969, 991, 1015, 1027, 1038, 1055, 1091, 1102, 1106, 1130, 1152, 1158, 1161, 1169, 1198, 1231, 1243, 1253, 1268, 1286, 1299, 1319, 1324, 1332, 1339, 1351, 1370, 1377, 1385, 1396, 1415, 1424, 1442, 1465, 1466, 1479, 1479, 1488, 1497, 1509, 1522, 1613, 3030, 3033, 3034, 3049, 3059, 3063, 3074, 3117, 3120, 3126, 3127, 3130, 3132, 3137, 3167, 3655
Zero-point energy: 7.837 eV
Entropy at 298.15 K (vibrations below 60 cm^-1 counted as 60): 679.1 J/(mol K)
Rotational constants (GHz): 0.291, 0.161, 0.123

## C[C@@H]1[C@@H](Sc2nn[nH]n2)C[C@H](P(C)C)[C@@]2([N+](=O)[O-])S[C@]12C(F)F, C11H16F2N5O2PS2

39
C11H16F2N5O2PS2
N 3.264 -1.288 -0.389
C -0.996 -0.038 0.948
F -1.774 3.353 -1.399
C -2.968 -0.800 2.742
H 0.146 1.891 -2.310
H -3.278 -1.371 3.617
C 0.513 0.118 0.507
H -0.509 -1.126 4.497
H 0.676 0.085 -3.812
H 0.757 -0.693 3.354
F -0.132 2.797 -0.100
H 0.920 0.983 1.025
C -0.306 -0.592 3.569
H 1.069 -0.759 0.835
H 1.065 -0.750 -1.388
H 6.315 -1.208 -0.480
C -0.192 0.890 -2.036
H -1.020 0.548 -3.995
N -1.531 -1.522 -1.002
O -0.554 -2.142 -0.619
C -1.767 -0.131 -0.348
C -0.298 0.087 -3.322
N 4.417 -1.884 -0.200
N 5.332 -1.003 -0.532
H -0.594 -0.945 -3.161
H -2.993 0.264 2.988
N 4.866 0.169 -0.943
C 3.557 -0.042 -0.843
C -1.384 2.432 -0.481
H -2.046 2.502 0.378
C -1.433 1.070 -1.183
H -0.547 0.463 3.710
H -3.686 -0.998 1.947
H -1.308 0.895 1.423
P -1.294 -1.360 2.223
S 2.395 1.183 -1.262
C 0.852 0.251 -1.026
O -2.347 -1.940 -1.800
S -3.189 0.612 -1.132

Harmonic vibrations (cm^-1): 23, 34, 35, 42, 56, 84, 85, 102, 109, 143, 167, 171, 179, 190, 193, 213, 216, 221, 236, 253, 257, 261, 277, 287, 306, 324, 336, 378, 412, 446, 460, 491, 518, 538, 559, 583, 588, 640, 685, 711, 722, 726, 742, 746, 754, 779, 821, 841, 855, 861, 887, 908, 916, 952, 964, 982, 1016, 1018, 1047, 1054, 1085, 1088, 1101, 1118, 1154, 1156, 1169, 1181, 1198, 1244, 1262, 1271, 1287, 1293, 1301, 1317, 1332, 1336, 1348, 1352, 1358, 1376, 1398, 1410, 1414, 1428, 1464, 1469, 1475, 1481, 1495, 1496, 1501, 1512, 1611, 3018, 3022, 3050, 3052, 3058, 3076, 3106, 3111, 3120, 3123, 3124, 3129, 3130, 3133, 3156, 3658
Zero-point energy: 7.808 eV
Entropy at 298.15 K (vibrations below 60 cm^-1 counted as 60): 676.9 J/(mol K)
Rotational constants (GHz): 0.289, 0.169, 0.143

## C[C@@H]1[C@@H]([N+](=O)[O-])[C@@H]1[C@@](N)(C(=O)OC(N)=O)C(C)(C)C, C11H19N3O5

38
C11H19N3O5
C 0.374 -0.322 -0.134
H -2.390 -1.183 -2.131
C -1.845 -1.266 2.747
O 0.537 -2.178 1.397
H 2.147 -0.265 -1.145
H 2.525 3.460 -0.789
C -0.131 0.109 -2.577
C 0.797 2.367 -0.193
H 1.980 2.297 -1.990
H -1.050 1.322 0.186
O -2.934 -0.837 2.977
O -1.037 3.203 1.818
N 1.821 -0.482 -0.213
H -1.678 -2.662 4.163
N -1.174 -2.211 3.423
H 1.633 1.438 1.664
H 1.146 -2.228 -2.111
H 0.131 3.204 -0.360
C -1.908 -0.929 -1.187
H 2.836 1.744 -0.543
H -0.334 -2.606 3.038
H -0.488 -2.609 -2.636
H 2.057 -1.447 -0.020
N -0.043 2.608 2.208
C 0.752 1.875 1.224
O 0.345 2.571 3.367
H -0.560 1.093 -2.398
H 0.002 -2.951 -0.978
C 0.103 -2.241 -1.798
C -0.047 -1.176 1.066
C 2.114 2.460 -0.920
C -0.395 -0.846 -1.412
H -0.583 -0.299 -3.482
H 0.935 0.232 -2.776
C 0.012 1.128 0.154
H -2.171 -1.703 -0.467
H -2.334 0.010 -0.838
O -1.146 -0.679 1.666

Harmonic vibrations (cm^-1): 26, 32, 49, 54, 60, 74, 98, 131, 154, 179, 197, 226, 232, 245, 263, 270, 284, 292, 311, 336, 345, 358, 366, 386, 393, 398, 423, 444, 463, 495, 519, 536, 588, 629, 686, 716, 736, 750, 764, 790, 836, 852, 876, 900, 912, 946, 954, 956, 966, 971, 1023, 1034, 1039, 1052, 1067, 1091, 1110, 1145, 1156, 1179, 1200, 1223, 1245, 1255, 1257, 1284, 1308, 1321, 1350, 1394, 1407, 1410, 1413, 1423, 1440, 1474, 1486, 1490, 1492, 1511, 1513, 1518, 1522, 1523, 1604, 1606, 1644, 1779, 1876, 3033, 3039, 3043, 3048, 3103, 3110, 3113, 3115, 3121, 3123, 3130, 3152, 3167, 3199, 3234, 3509, 3568, 3598, 3728
Zero-point energy: 8.522 eV
Entropy at 298.15 K (vibrations below 60 cm^-1 counted as 60): 610.8 J/(mol K)
Rotational constants (GHz): 0.403, 0.394, 0.254

## C[C@@H]1[C@@H]([N+](=O)[O-])[C@H]1[C@](N)(C(=O)OC(N)=O)C(C)(C)C, C11H19N3O5

38
C11H19N3O5
H -1.590 2.197 0.668
C -0.453 -0.428 0.256
H 1.413 0.694 0.511
C -0.882 0.335 1.570
H 0.114 -1.158 2.785
C 2.045 -1.314 -0.033
H -0.512 -2.333 -0.424
C -1.393 1.856 -2.507
H -1.762 -1.939 0.508
H -1.040 2.332 2.336
C -2.313 -0.045 1.966
H 1.055 0.329 2.594
H 3.723 -0.203 0.719
N -0.757 -1.842 0.427
O 1.385 -0.377 -3.475
H 4.111 -1.855 0.234
H 0.133 2.207 1.031
H 1.609 -2.299 -0.121
H 3.225 -1.556 1.733
O -2.380 -0.205 -1.196
H -1.485 2.009 -4.516
C 1.831 -0.443 -1.236
N 1.158 -0.957 -2.418
C 1.047 -0.208 0.042
C -1.275 0.152 -0.904
H -2.376 -1.081 2.295
O 0.388 -1.901 -2.307
C -0.838 1.853 1.378
H 2.560 0.295 -1.527
H -3.019 0.116 1.153
H -0.325 0.844 -3.931
O -2.201 2.659 -2.147
C 3.354 -1.228 0.703
O -0.610 1.130 -1.582
N -1.026 1.543 -3.757
H -2.617 0.581 2.805
C 0.050 -0.073 2.713
H -0.348 0.315 3.651

Harmonic vibrations (cm^-1): 42, 48, 67, 82, 94, 106, 114, 145, 150, 187, 190, 199, 213, 228, 239, 258, 269, 284, 307, 315, 325, 347, 348, 373, 384, 406, 424, 438, 479, 499, 513, 564, 586, 614, 657, 691, 710, 731, 782, 832, 856, 861, 873, 893, 928, 942, 956, 957, 973, 987, 1014, 1020, 1052, 1057, 1074, 1080, 1120, 1129, 1138, 1181, 1197, 1216, 1238, 1256, 1274, 1276, 1319, 1328, 1346, 1380, 1400, 1412, 1417, 1425, 1440, 1481, 1490, 1493, 1498, 1501, 1513, 1514, 1522, 1532, 1590, 1639, 1684, 1801, 1875, 3034, 3036, 3040, 3042, 3105, 3110, 3114, 3114, 3116, 3124, 3128, 3132, 3179, 3193, 3230, 3510, 3579, 3586, 3738
Zero-point energy: 8.524 eV
Entropy at 298.15 K (vibrations below 60 cm^-1 counted as 60): 603.1 J/(mol K)
Rotational constants (GHz): 0.457, 0.408, 0.271